Tautomers, computed (gas phase, 298.15 K, machine-learned potential, ±1.7 kJ/mol)

tautomer A	tautomer B	ΔH (A to B) (kJ/mol)	ΔG (A to B) (kJ/mol)
C1Cc2n[nH]nc2C1	C1Cc2nn[nH]c2C1	20.2	19.8
c1ncc2nc[nH]c2n1	c1nc2c[nH]cnc-2n1	54.9	55.0
c1ncc2nc[nH]c2n1	c1ncc2[nH]cnc2n1	15.6	15.4
c1ncc2nc[nH]c2n1	c1nc2cnc[nH]c-2n1	42.2	42.4
C=CCCc1cccc(CC(C)=O)c1	C=CCCc1cccc(CC(=C)O)c1	47.8	50.4
C=CCCc1cccc(CC(C)=O)c1	C=CCCc1cccc(C=C(C)O)c1	23.4	29.2
Sc1cc(C2CC2)on1	S=c1cc(C2CC2)o[nH]1	36.8	38.2